Relaxed molecules: calculated positions (bohr); atoms in no particular order

atom  x (bohr)  y (bohr)  z (bohr)
H1    3.084     -4.363    -4.968
C2    -3.874    3.147     1.216
H3    -4.572    3.786     -0.606
C4    -2.303    0.827     0.894
O5    3.209     -3.646    -3.308
F6    2.824     0.797     2.641
H7    -2.691    4.636     1.999
O8    -0.560    1.172     -0.992
H9    4.896     -1.298    0.232
N10   1.228     -1.881    -3.311
C11   1.188     -0.725    -1.211
O12   -2.454    -1.104    2.062
C13   2.974     -1.176    0.949
H14   2.478     -2.923    1.915
H15   -5.426    2.746     2.491

Bonds of each atom but hydrogen, with their lengths:
C2: H3 2.053, C4 2.820, H7 2.057, H15 2.048
C4: C2 2.820, O8 2.591, O12 2.262
O5: H1 1.813, N10 2.653
F6: C13 2.603
O8: C4 2.591, C11 2.589
N10: O5 2.653, C11 2.397
C11: O8 2.589, N10 2.397, C13 2.839
O12: C4 2.262
C13: F6 2.603, H9 2.055, C11 2.839, H14 2.057

Double bonds: C4=O12, N10=C11

SMILES: CC(=O)O/C(CF)=N/O

Atoms in the order of the SMILES: C2, C4, O12, O8, C11, C13, F6, N10, O5

atom  x (bohr)  y (bohr)  z (bohr)
C1    1.729     -0.771    0.130
H2    -1.440    -5.402    -0.125
H3    2.586     -2.430    -0.701
C4    3.161     0.797     1.663
F5    5.878     5.138     3.365
C6    3.640     4.582     4.410
H7    -3.840    2.367     0.363
H8    -5.207    -2.208    -4.780
C9    2.070     2.949     2.709
C10   -4.105    -0.968    -3.594
C11   -1.869    1.944     0.693
C12   -1.258    -6.172    -3.912
H13   5.121     0.362     2.035
C14   -0.447    3.521     2.232
Br15  -1.310    -5.308    -7.359
C16   -2.282    -1.875    -2.089
H17   -0.810    -8.137    -3.615
H18   -4.505    1.033     -3.675
F19   4.140     3.429     6.611
F20   2.504     6.767     4.960
H21   -1.293    5.178     3.067
C22   -0.799    -0.210    -0.396
C23   -1.662    -4.588    -1.995

Bonds of each atom but hydrogen, with their lengths:
C1: H3 2.044, C4 2.619, C22 2.642
C4: C1 2.619, C9 2.630, H13 2.042
F5: C6 2.532
C6: F5 2.532, C9 2.833, F19 2.535, F20 2.523
C9: C4 2.630, C6 2.833, C14 2.625
C10: H8 2.039, C16 2.532, H18 2.042
C11: H7 2.043, C14 2.623, C22 2.640
C12: Br15 3.554, H17 2.037, C23 2.519
C14: C9 2.625, C11 2.623, H21 2.039
Br15: C12 3.554
C16: C10 2.532, C22 2.800, C23 2.785
F19: C6 2.535
F20: C6 2.523
C22: C1 2.642, C11 2.640, C16 2.800
C23: H2 2.052, C12 2.519, C16 2.785

Double bonds: C10=C16, C12=C23
Aromatic bonds: C1:C4, C1:C22, C4:C9, C9:C14, C11:C14, C11:C22

SMILES: C=C(/C=C\Br)c1ccc(C(F)(F)F)cc1

Atoms in the order of the SMILES: C10, C16, C23, C12, Br15, C22, C1, C4, C9, C6, F20, F19, F5, C14, C11

atom  x (bohr)  y (bohr)  z (bohr)
C1    2.129     -3.862    0.284
C2    -1.315    7.355     -1.047
H3    -3.529    -2.069    -1.857
H4    0.489     1.817     -3.458
H5    5.247     -6.328    0.838
C6    3.486     -6.289    -0.221
Si7   -3.640    -0.304    0.284
H8    1.212     0.269     2.455
C9    -0.443    3.291     -2.398
C10   0.119     5.899     -2.633
H11   -6.274    0.053     1.103
H12   2.334     -7.864    0.425
H13   0.508     -1.187    5.444
C14   0.301     -1.315    3.409
H15   1.513     6.664     -3.908
O16   1.554     -2.313    -1.286
O17   -2.239    -1.473    2.821
S18   -3.335    5.553     0.701
O19   1.604     -3.593    2.757
H20   3.860     -6.460    -2.227
C21   -2.301    2.778     -0.646
H22   -1.283    9.378     -0.831

Bonds of each atom but hydrogen, with their lengths:
C1: C6 2.826, O16 2.279, O19 2.542
C2: C10 2.587, S18 3.222, H22 2.035
C6: C1 2.826, H5 2.055, H12 2.055, H20 2.048
Si7: H3 2.777, H11 2.781, O17 3.125, C21 3.487
C9: H4 2.041, C10 2.678, C21 2.605
C10: C2 2.587, C9 2.678, H15 2.038
C14: H8 2.061, H13 2.050, O17 2.612, O19 2.704
O16: C1 2.279
O17: Si7 3.125, C14 2.612
S18: C2 3.222, C21 3.253
O19: C1 2.542, C14 2.704
C21: Si7 3.487, C9 2.605, S18 3.253

Double bond: C1=O16
Aromatic bonds: C2:C10, C2:S18, C9:C10, C9:C21, S18:C21

SMILES: CC(=O)OCO[SiH2]c1cccs1

Atoms in the order of the SMILES: C6, C1, O16, O19, C14, O17, Si7, C21, C9, C10, C2, S18